**Computed conformers (gas phase, atoms numbered as in the SMILES, hydrogens last, from a machine-learned potential, ±0.4 kJ/mol)**

CC(=O)C/C(=C\C(N)=O)C1CC1

conformer	shape	relative energy (kJ/mol)
1	C1-C2-C4-C5 157°; C2-C4-C5-C6 -72°; C5-C6-C7-N8 -175°; C6-C7-N8-H19 -175°; C4-C5-C10-C11 -82°	0.00
2	C1-C2-C4-C5 -153°; C2-C4-C5-C6 81°; C5-C6-C7-N8 171°; C6-C7-N8-H19 7°; C4-C5-C10-C11 -86°	2.87
3	C1-C2-C4-C5 -91°; C2-C4-C5-C6 101°; C5-C6-C7-N8 170°; C6-C7-N8-H19 -176°; C4-C5-C10-C11 -95°	4.00
4	C1-C2-C4-C5 69°; C2-C4-C5-C6 -106°; C5-C6-C7-N8 -167°; C6-C7-N8-H19 174°; C4-C5-C10-C11 -90°	4.28
5	C1-C2-C4-C5 79°; C2-C4-C5-C6 -108°; C5-C6-C7-N8 -167°; C6-C7-N8-H19 15°; C4-C5-C10-C11 -126°	5.78

CC(C)[C@H]1CCC[C@H](c2ccccc2)N1

conformer	shape	relative energy (kJ/mol)
1	C1-C2-C4-C5 -172°; C7-C8-C9-C10 -77°; C2 on C4 axial; C9 on C8 equatorial	0.00
2	C1-C2-C4-C5 60°; C7-C8-C9-C10 -160°; C2 on C4 equatorial; C9 on C8 axial	6.83
3	C1-C2-C4-C5 176°; C7-C8-C9-C10 13°; C2 on C4 equatorial; C9 on C8 axial	7.71
4	C1-C2-C4-C5 -54°; C7-C8-C9-C10 10°; C2 on C4 equatorial; C9 on C8 axial	7.89
5	C1-C2-C4-C5 175°; C7-C8-C9-C10 180°; C2 on C4 axial; C9 on C8 equatorial	8.74

CC(C)[C@H]1CCC[C@@H](c2ccccc2)N1

conformer	shape	relative energy (kJ/mol)
1	C1-C2-C4-C5 58°; C7-C8-C9-C10 -104°; C2 on C4 equatorial; C9 on C8 equatorial	0.00
2	C1-C2-C4-C5 174°; C7-C8-C9-C10 -101°; C2 on C4 equatorial; C9 on C8 equatorial	0.32
3	C1-C2-C4-C5 53°; C7-C8-C9-C10 -127°; C2 on C4 equatorial; C9 on C8 equatorial	10.84
4	C1-C2-C4-C5 165°; C7-C8-C9-C10 57°; C2 on C4 equatorial; C9 on C8 equatorial	11.13
5	C1-C2-C4-C5 -58°; C7-C8-C9-C10 70°	25.61

Nc1ccc(C[C@H](Br)CO)cc1

conformer	shape	relative energy (kJ/mol)
1	H13-N1-C2-C3 157°; C4-C5-C6-C7 84°; C5-C6-C7-Br8 -175°; C6-C7-C9-O10 55°; C7-C9-O10-H22 62°	0.00
2	H13-N1-C2-C3 -156°; C4-C5-C6-C7 102°; C5-C6-C7-Br8 -64°; C6-C7-C9-O10 58°; C7-C9-O10-H22 62°	5.68
3	H13-N1-C2-C3 27°; C4-C5-C6-C7 -89°; C5-C6-C7-Br8 70°; C6-C7-C9-O10 -173°; C7-C9-O10-H22 -61°	6.84
4	H13-N1-C2-C3 -27°; C4-C5-C6-C7 74°; C5-C6-C7-Br8 -180°; C6-C7-C9-O10 -80°; C7-C9-O10-H22 64°	7.30
5	H13-N1-C2-C3 -155°; C4-C5-C6-C7 -93°; C5-C6-C7-Br8 67°; C6-C7-C9-O10 -58°; C7-C9-O10-H22 -77°	9.30

c1ccc(N[C@H]2COCSC2)cc1

conformer	shape	relative energy (kJ/mol)
1	C3-C4-N5-C6 -17°; C4-N5-C6-C7 91°; N5 on C6 equatorial	0.00
2	C3-C4-N5-C6 -92°; C4-N5-C6-C7 172°; N5 on C6 equatorial	11.95
3	C3-C4-N5-C6 -147°; C4-N5-C6-C7 -88°; N5 on C6 equatorial	12.19
4	C3-C4-N5-C6 -89°; C4-N5-C6-C7 73°; N5 on C6 equatorial	13.10
5	C3-C4-N5-C6 -77°; C4-N5-C6-C7 -53°; N5 on C6 equatorial	14.51

C=CC[C@H]1CCC=C[C@H]1OC

conformer	shape	relative energy (kJ/mol)
1	C1-C2-C3-C4 116°; C2-C3-C4-C5 179°; C8-C9-O10-C11 -71°	0.00
2	C1-C2-C3-C4 -122°; C2-C3-C4-C5 60°; C8-C9-O10-C11 -168°	1.44
3	C1-C2-C3-C4 -110°; C2-C3-C4-C5 -176°; C8-C9-O10-C11 -65°	1.45
4	C1-C2-C3-C4 -118°; C2-C3-C4-C5 70°; C8-C9-O10-C11 -64°	1.85
5	C1-C2-C3-C4 9°; C2-C3-C4-C5 72°; C8-C9-O10-C11 -170°	6.95